## Electron affinities of radicals, calculated (gas phase, 298.15 K, ±0.02 eV)

radical: anion, electron affinity (eV)
[CH2]C(=O)NCOC(=O)OCC=O: [CH2-]C(=O)NCOC(=O)OCC=O, 2.100
CC(=O)[N]COC(=O)OCC=O: CC(=O)[N-]COC(=O)OCC=O, 3.363
CC(=O)NCOC(=O)O[CH]C=O: CC(=O)NCOC(=O)O[CH-]C=O, 2.432
C=CC1CCCC(C[NH])N1: C=CC1CCCC(C[NH-])N1, 1.061
C=CC1CCCC(CN)[N]1: C=CC1CCCC(CN)[N-]1, 1.274
N#C[CH]C(=O)c1cccc(Br)c1: N#C[CH-]C(=O)c1cccc(Br)c1, 3.241